Geometry and vibrations of CC(C)C1=C[C@@H](CO)C1, C8H14O, computed (isolated molecules, Å, at the energy minimum)

23
CC(C)C1=C[C@@H](CO)C1 C8H14O
H -1.225 -2.676 0.838
H 0.325 -3.385 1.309
H 0.132 -1.057 2.170
H -1.452 1.307 1.528
H 2.381 -1.937 1.519
O 0.668 2.816 -0.841
C -0.145 -2.606 0.710
H 0.741 2.475 0.054
H 0.086 -2.803 -0.338
H 2.280 -0.190 1.266
H 2.158 -1.290 -0.107
C -0.297 -0.165 0.317
C -0.361 0.057 -1.186
C 0.373 -1.227 1.118
H -1.307 3.443 -0.829
C -1.075 0.894 0.601
H -0.871 -0.726 -1.748
H -2.273 1.220 -1.225
C -1.249 1.299 -0.852
C -0.679 2.648 -1.247
C 1.890 -1.154 0.941
H -0.684 2.755 -2.331
H 0.584 0.303 -1.668

Vibrational wavenumbers, cm⁻¹: 40, 70, 158, 171, 180, 228, 260, 293, 313, 323, 367, 488, 520, 589, 655, 771, 858, 883, 896, 932, 953, 972, 982, 1001, 1041, 1060, 1103, 1132, 1147, 1179, 1185, 1215, 1233, 1254, 1316, 1328, 1345, 1355, 1383, 1400, 1420, 1431, 1473, 1494, 1497, 1509, 1516, 1518, 1678, 3002, 3032, 3032, 3034, 3052, 3057, 3087, 3105, 3111, 3113, 3116, 3118, 3175, 3801
Zero-point energy: 538 kJ/mol
Entropy at 298.15 K (vibrations below 60 cm^-1 counted as 60): 411.9 J/(mol K)
Rotational constants (GHz): 3.193, 0.941, 0.843